**Calculated conformers (gas phase, atoms numbered as in the SMILES, hydrogens last, machine-learned potential, ±0.004 eV)**

**O[C@H](S)/C=C/S**

conformer: shape, ΔE (eV)
1: H7-O1-C2-S3 -43°; O1-C2-S3-H9 -70°; O1-C2-C4-C5 6°; C4-C5-S6-H12 -1°, 0.000
2: H7-O1-C2-S3 -41°; O1-C2-S3-H9 -71°; O1-C2-C4-C5 7°; C4-C5-S6-H12 160°, 0.008
3: H7-O1-C2-S3 45°; O1-C2-S3-H9 66°; O1-C2-C4-C5 -2°; C4-C5-S6-H12 -1°, 0.021
4: H7-O1-C2-S3 45°; O1-C2-S3-H9 65°; O1-C2-C4-C5 -1°; C4-C5-S6-H12 176°, 0.033
5: H7-O1-C2-S3 -42°; O1-C2-S3-H9 -66°; O1-C2-C4-C5 -125°; C4-C5-S6-H12 0°, 0.055

**O[C@H](S)/C=C\S**

1: H7-O1-C2-S3 -47°; O1-C2-S3-H9 -74°; O1-C2-C4-C5 -158°; C4-C5-S6-H12 -29°, 0.000
2: H7-O1-C2-S3 -46°; O1-C2-S3-H9 -68°; O1-C2-C4-C5 -153°; C4-C5-S6-H12 157°, 0.005
3: H7-O1-C2-S3 64°; O1-C2-S3-H9 59°; O1-C2-C4-C5 -60°; C4-C5-S6-H12 16°, 0.018
4: H7-O1-C2-S3 46°; O1-C2-S3-H9 60°; O1-C2-C4-C5 -149°; C4-C5-S6-H12 156°, 0.027
5: H7-O1-C2-S3 -46°; O1-C2-S3-H9 -74°; O1-C2-C4-C5 44°; C4-C5-S6-H12 -14°, 0.031

**O[C@H](S)/C=C/[SiH3]**

1: H7-O1-C2-S3 -44°; O1-C2-S3-H9 -69°; O1-C2-C4-C5 6°, 0.000
2: H7-O1-C2-S3 48°; O1-C2-S3-H9 65°; O1-C2-C4-C5 2°, 0.019
3: H7-O1-C2-S3 -43°; O1-C2-S3-H9 -65°; O1-C2-C4-C5 -128°, 0.052
4: H7-O1-C2-S3 -48°; O1-C2-S3-H9 -65°; O1-C2-C4-C5 145°, 0.065
5: H7-O1-C2-S3 -178°; O1-C2-S3-H9 -74°; O1-C2-C4-C5 12°, 0.107

**O[C@H]([SiH3])/C=C/Br**

1: H7-O1-C2-Si3 -178°; O1-C2-C4-C5 13°, 0.000
2: H7-O1-C2-Si3 -62°; O1-C2-C4-C5 8°, 0.037
3: H7-O1-C2-Si3 -52°; O1-C2-C4-C5 -130°, 0.077